Acidities (computed, isolated molecules, 298.15 K, machine-learned potential, ±0.6 kcal/mol)

Clc1cc(Cc2ccccc2)[nH]n1

{"ion_formed": "Clc1cc(Cc2ccccc2)[n-]n1", "atom": "N", "deprotonation_enthalpy_kcal_per_mol": 342.0}

O=C(Nc1ccc2ncnnc2c1)c1noc2cnccc12

{"ion_formed": "O=C([N-]c1ccc2ncnnc2c1)c1noc2cnccc12", "atom": "N", "deprotonation_enthalpy_kcal_per_mol": 325.7}

COc1cc(C2CC2)[nH]n1

{"ion_formed": "COc1cc(C2CC2)[n-]n1", "atom": "N", "deprotonation_enthalpy_kcal_per_mol": 352.4}

O=C1NC(Cc2ccccc2)C1OC(F)(F)F

{"ion_formed": "O=C1[N-]C(Cc2ccccc2)C1OC(F)(F)F", "atom": "N", "deprotonation_enthalpy_kcal_per_mol": 342.9}
{"ion_formed": "O=C1NC(Cc2ccccc2)[C-]1OC(F)(F)F", "atom": "C", "deprotonation_enthalpy_kcal_per_mol": 358.5}

Nc1csc(Cc2ccccc2)n1

{"ion_formed": "[NH-]c1csc(Cc2ccccc2)n1", "atom": "N", "deprotonation_enthalpy_kcal_per_mol": 365.6}

Cc1nccc(P(C)C)c1C(O)C1CCC1

{"ion_formed": "Cc1nccc(P(C)C)c1C([O-])C1CCC1", "atom": "O", "deprotonation_enthalpy_kcal_per_mol": 355.9}